**Computed conformers (gas phase, atoms numbered as in the SMILES, hydrogens last, from a machine-learned potential, ±0.1 kcal/mol)**

Cc1nnnn1/C(=N/O)NC(=O)CN:

{"conformer": "1", "shape": "N5-N6-C7-N8 -177°; C7-N8-O9-H18 -37°; N6-C7-N10-C11 -143°; C7-N10-C11-O12 -9°; N10-C11-C13-N14 -15°; hydrogen bond O9-H···O12 1.67 Å; hydrogen bond N10-H···N14 2.07 Å", "energy_above_the_lowest_kcal_per_mol": 0.00}
{"conformer": "2", "shape": "N5-N6-C7-N8 127°; C7-N8-O9-H18 178°; N6-C7-N10-C11 -38°; C7-N10-C11-O12 -2°; N10-C11-C13-N14 -9°", "energy_above_the_lowest_kcal_per_mol": 0.32}
{"conformer": "3", "shape": "N5-N6-C7-N8 128°; C7-N8-O9-H18 178°; N6-C7-N10-C11 -36°; C7-N10-C11-O12 -3°; N10-C11-C13-N14 21°; hydrogen bond N10-H···N14 2.14 Å", "energy_above_the_lowest_kcal_per_mol": 0.37}
{"conformer": "4", "shape": "N5-N6-C7-N8 172°; C7-N8-O9-H18 -35°; N6-C7-N10-C11 -143°; C7-N10-C11-O12 -10°; N10-C11-C13-N14 178°; hydrogen bond O9-H···O12 1.67 Å", "energy_above_the_lowest_kcal_per_mol": 3.08}

Cc1nnnn1/C(=N\O)NC(=O)CN:

{"conformer": "1", "shape": "N5-N6-C7-N8 121°; C7-N8-O9-H18 -176°; N6-C7-N10-C11 -49°; C7-N10-C11-O12 -3°; N10-C11-C13-N14 -9°", "energy_above_the_lowest_kcal_per_mol": 0.00}
{"conformer": "2", "shape": "N5-N6-C7-N8 132°; C7-N8-O9-H18 -173°; N6-C7-N10-C11 145°; C7-N10-C11-O12 11°; N10-C11-C13-N14 19°; hydrogen bond N10-H···N14 2.06 Å", "energy_above_the_lowest_kcal_per_mol": 2.59}
{"conformer": "3", "shape": "N5-N6-C7-N8 122°; C7-N8-O9-H18 -176°; N6-C7-N10-C11 -50°; C7-N10-C11-O12 -2°; N10-C11-C13-N14 177°", "energy_above_the_lowest_kcal_per_mol": 2.71}
{"conformer": "4", "shape": "N5-N6-C7-N8 -32°; C7-N8-O9-H18 21°; N6-C7-N10-C11 -55°; C7-N10-C11-O12 16°; N10-C11-C13-N14 -4°; hydrogen bond O9-H···N5 1.85 Å; hydrogen bond N10-H···N14 2.13 Å", "energy_above_the_lowest_kcal_per_mol": 3.53}
{"conformer": "5", "shape": "N5-N6-C7-N8 -129°; C7-N8-O9-H18 175°; N6-C7-N10-C11 42°; C7-N10-C11-O12 -180°; N10-C11-C13-N14 52°", "energy_above_the_lowest_kcal_per_mol": 3.73}

N[C@H]1CCO[C@]2(NO)CCN[C@](F)(S(=O)(=O)Nc3ccccc3)[C@H]12:

{"conformer": "1", "shape": "H25-N1-C2-C3 -68°; O5-C6-N7-O8 -49°; C6-N7-O8-H33 -126°; N11-C12-S14-O15 -103°; C12-S14-N17-C18 -80°; hydrogen bond N17-H···N1 2.02 Å", "energy_above_the_lowest_kcal_per_mol": 0.00}
{"conformer": "2", "shape": "H25-N1-C2-C3 49°; O5-C6-N7-O8 47°; C6-N7-O8-H33 67°; N11-C12-S14-O15 178°; C12-S14-N17-C18 -69°; hydrogen bond O8-H···N1 1.83 Å", "energy_above_the_lowest_kcal_per_mol": 0.80}
{"conformer": "3", "shape": "H25-N1-C2-C3 43°; O5-C6-N7-O8 55°; C6-N7-O8-H33 -49°; N11-C12-S14-O15 -93°; C12-S14-N17-C18 -86°; hydrogen bond O8-H···O5 2.09 Å; hydrogen bond N17-H···N1 1.95 Å", "energy_above_the_lowest_kcal_per_mol": 0.84}
{"conformer": "4", "shape": "H25-N1-C2-C3 72°; O5-C6-N7-O8 68°; C6-N7-O8-H33 115°; N11-C12-S14-O15 -177°; C12-S14-N17-C18 104°; hydrogen bond N1-H···O15 2.15 Å", "energy_above_the_lowest_kcal_per_mol": 1.44}
{"conformer": "5", "shape": "H25-N1-C2-C3 44°; O5-C6-N7-O8 -51°; C6-N7-O8-H33 -125°; N11-C12-S14-O15 -174°; C12-S14-N17-C18 -66°; hydrogen bond N1-H···O16 2.10 Å", "energy_above_the_lowest_kcal_per_mol": 2.00}

N[C@H]1CSC[C@H]1/C=C/CCOc1cnc2[nH]cnc2c1F:

{"conformer": "1", "shape": "H22-N1-C2-C3 -172°; C5-C6-C7-C8 -17°; C7-C8-C9-C10 -142°; C8-C9-C10-O11 77°; C9-C10-O11-C12 -61°", "energy_above_the_lowest_kcal_per_mol": 0.00}
{"conformer": "2", "shape": "H22-N1-C2-C3 73°; C5-C6-C7-C8 -109°; C7-C8-C9-C10 -125°; C8-C9-C10-O11 79°; C9-C10-O11-C12 -73°", "energy_above_the_lowest_kcal_per_mol": 0.85}
{"conformer": "3", "shape": "H22-N1-C2-C3 -57°; C5-C6-C7-C8 -121°; C7-C8-C9-C10 136°; C8-C9-C10-O11 -55°; C9-C10-O11-C12 -48°", "energy_above_the_lowest_kcal_per_mol": 1.60}
{"conformer": "4", "shape": "H22-N1-C2-C3 -169°; C5-C6-C7-C8 -20°; C7-C8-C9-C10 -143°; C8-C9-C10-O11 45°; C9-C10-O11-C12 45°", "energy_above_the_lowest_kcal_per_mol": 1.66}
{"conformer": "5", "shape": "H22-N1-C2-C3 -173°; C5-C6-C7-C8 -123°; C7-C8-C9-C10 -113°; C8-C9-C10-O11 67°; C9-C10-O11-C12 -178°", "energy_above_the_lowest_kcal_per_mol": 2.44}

N[C@H]1CSC[C@H]1/C=C\CCOc1cnc2[nH]cnc2c1F:

{"conformer": "1", "shape": "H22-N1-C2-C3 -174°; C5-C6-C7-C8 -114°; C7-C8-C9-C10 -79°; C8-C9-C10-O11 166°; C9-C10-O11-C12 -68°", "energy_above_the_lowest_kcal_per_mol": 0.00}
{"conformer": "2", "shape": "H22-N1-C2-C3 62°; C5-C6-C7-C8 -139°; C7-C8-C9-C10 -107°; C8-C9-C10-O11 -59°; C9-C10-O11-C12 177°", "energy_above_the_lowest_kcal_per_mol": 1.33}
{"conformer": "3", "shape": "H22-N1-C2-C3 63°; C5-C6-C7-C8 -141°; C7-C8-C9-C10 -111°; C8-C9-C10-O11 -57°; C9-C10-O11-C12 176°", "energy_above_the_lowest_kcal_per_mol": 1.36}
{"conformer": "4", "shape": "H22-N1-C2-C3 78°; C5-C6-C7-C8 -117°; C7-C8-C9-C10 110°; C8-C9-C10-O11 176°; C9-C10-O11-C12 180°", "energy_above_the_lowest_kcal_per_mol": 2.22}
{"conformer": "5", "shape": "H22-N1-C2-C3 -39°; C5-C6-C7-C8 -106°; C7-C8-C9-C10 117°; C8-C9-C10-O11 63°; C9-C10-O11-C12 -180°", "energy_above_the_lowest_kcal_per_mol": 2.33}

N[C@H]1CSC[C@@H]1/C=C/CCOc1cnc2[nH]cnc2c1F:

{"conformer": "1", "shape": "H22-N1-C2-C3 75°; C5-C6-C7-C8 139°; C7-C8-C9-C10 -117°; C8-C9-C10-O11 51°; C9-C10-O11-C12 58°", "energy_above_the_lowest_kcal_per_mol": 0.00}
{"conformer": "2", "shape": "H22-N1-C2-C3 -45°; C5-C6-C7-C8 136°; C7-C8-C9-C10 -125°; C8-C9-C10-O11 76°; C9-C10-O11-C12 -83°", "energy_above_the_lowest_kcal_per_mol": 0.09}
{"conformer": "3", "shape": "H22-N1-C2-C3 -71°; C5-C6-C7-C8 120°; C7-C8-C9-C10 -121°; C8-C9-C10-O11 71°; C9-C10-O11-C12 -89°", "energy_above_the_lowest_kcal_per_mol": 0.69}
{"conformer": "4", "shape": "H22-N1-C2-C3 -172°; C5-C6-C7-C8 123°; C7-C8-C9-C10 -123°; C8-C9-C10-O11 -64°; C9-C10-O11-C12 -180°", "energy_above_the_lowest_kcal_per_mol": 1.10}
{"conformer": "5", "shape": "H22-N1-C2-C3 -63°; C5-C6-C7-C8 126°; C7-C8-C9-C10 -121°; C8-C9-C10-O11 -60°; C9-C10-O11-C12 -176°", "energy_above_the_lowest_kcal_per_mol": 1.30}